**Calculated vibrations of CC(C)(C)c1ccc(CCO)c(B(O)O)c1, C12H19BO3 (isolated molecules, harmonic)**

Frequencies (harmonic, cm-1): 23, 37, 56, 78, 110, 127, 134, 166, 226, 244, 267, 274, 291, 308, 334, 342, 344, 357, 379, 404, 418, 421, 440, 478, 507, 521, 553, 578, 607, 673, 694, 720, 776, 819, 849, 887, 897, 944, 950, 955, 956, 957, 963, 984, 1018, 1044, 1055, 1059, 1087, 1107, 1148, 1176, 1201, 1224, 1235, 1246, 1248, 1298, 1313, 1334, 1365, 1370, 1381, 1383, 1400, 1401, 1423, 1429, 1438, 1487, 1491, 1492, 1495, 1509, 1513, 1518, 1525, 1535, 1609, 1649, 3027, 3028, 3032, 3033, 3059, 3102, 3103, 3106, 3108, 3109, 3114, 3117, 3132, 3170, 3189, 3206, 3811, 3869, 3884
Zero-point energy: 187.9 kcal/mol
Entropy at 298.15 K (vibrations below 60 cm^-1 counted as 60): 544.2 J/(mol K)
Rotational constants (GHz): 0.764, 0.339, 0.263